Conformers, computed (isolated molecules, atoms numbered as in the SMILES, hydrogens last, ±0.4 kJ/mol)

C=C[C@@H]1CC[C@H](OC(C)=O)C[C@@H]1S

| conformer | shape | energy above the lowest (kJ/mol) |
| --- | --- | --- |
| 1 | C1-C2-C3-C4 -123°; C5-C6-O7-C8 156°; C6-O7-C8-C9 179°; C11-C12-S13-H29 -74°; C2 on C3 axial; O7 on C6 equatorial; S13 on C12 equatorial | 0.0 |
| 2 | C1-C2-C3-C4 -115°; C5-C6-O7-C8 81°; C6-O7-C8-C9 179°; C11-C12-S13-H29 69°; C2 on C3 axial; O7 on C6 equatorial; S13 on C12 equatorial | 2.9 |
| 3 | C1-C2-C3-C4 -7°; C5-C6-O7-C8 81°; C6-O7-C8-C9 -179°; C11-C12-S13-H29 -50°; C2 on C3 axial; O7 on C6 equatorial; S13 on C12 equatorial | 3.9 |
| 4 | C1-C2-C3-C4 -16°; C5-C6-O7-C8 82°; C6-O7-C8-C9 -180°; C11-C12-S13-H29 177°; C2 on C3 axial; O7 on C6 equatorial; S13 on C12 equatorial | 5.0 |
| 5 | C1-C2-C3-C4 124°; C5-C6-O7-C8 157°; C6-O7-C8-C9 179°; C11-C12-S13-H29 75°; C2 on C3 axial; O7 on C6 equatorial; S13 on C12 equatorial | 10.0 |

COC(=O)/C=N/OC(=O)COc1ccccc1

| conformer | shape | energy above the lowest (kJ/mol) |
| --- | --- | --- |
| 1 | C1-O2-C3-O4 0°; O2-C3-C5-N6 2°; C5-N6-O7-C8 -180°; N6-O7-C8-O9 5°; O7-C8-C10-O11 22° | 0.0 |
| 2 | C1-O2-C3-O4 1°; O2-C3-C5-N6 8°; C5-N6-O7-C8 -176°; N6-O7-C8-O9 6°; O7-C8-C10-O11 24° | 0.2 |
| 3 | C1-O2-C3-O4 0°; O2-C3-C5-N6 -2°; C5-N6-O7-C8 179°; N6-O7-C8-O9 180°; O7-C8-C10-O11 -179° | 1.6 |
| 4 | C1-O2-C3-O4 0°; O2-C3-C5-N6 -2°; C5-N6-O7-C8 177°; N6-O7-C8-O9 0°; O7-C8-C10-O11 -177° | 2.4 |
| 5 | C1-O2-C3-O4 0°; O2-C3-C5-N6 0°; C5-N6-O7-C8 -179°; N6-O7-C8-O9 0°; O7-C8-C10-O11 180° | 5.3 |

COC(=O)/C=N\OC(=O)COc1ccccc1

| conformer | shape | energy above the lowest (kJ/mol) |
| --- | --- | --- |
| 1 | C1-O2-C3-O4 -3°; O2-C3-C5-N6 -63°; C5-N6-O7-C8 161°; N6-O7-C8-O9 -6°; O7-C8-C10-O11 17° | 0.0 |
| 2 | C1-O2-C3-O4 3°; O2-C3-C5-N6 81°; C5-N6-O7-C8 150°; N6-O7-C8-O9 -7°; O7-C8-C10-O11 -1° | 0.9 |
| 3 | C1-O2-C3-O4 -1°; O2-C3-C5-N6 -166°; C5-N6-O7-C8 -174°; N6-O7-C8-O9 6°; O7-C8-C10-O11 -166° | 9.0 |

Oc1nc(Cl)co1

| conformer | shape | energy above the lowest (kJ/mol) |
| --- | --- | --- |
| 1 | H8-O1-C2-N3 0° | 0.0 |
| 2 | H8-O1-C2-N3 -180° | 9.5 |

CSCC(=O)/N=C/C(N)=O

| conformer | shape | energy above the lowest (kJ/mol) |
| --- | --- | --- |
| 1 | C1-S2-C3-C4 -68°; S2-C3-C4-O5 96°; C3-C4-N6-C7 100°; N6-C7-C8-N9 0°; C7-C8-N9-H17 -3° | 0.0 |
| 2 | C1-S2-C3-C4 -68°; S2-C3-C4-O5 90°; C3-C4-N6-C7 -136°; N6-C7-C8-N9 0°; C7-C8-N9-H17 179° | 4.0 |
| 3 | C1-S2-C3-C4 69°; S2-C3-C4-O5 -12°; C3-C4-N6-C7 -130°; N6-C7-C8-N9 0°; C7-C8-N9-H17 2° | 9.1 |

CSCC(=O)/N=C\C(N)=O

| conformer | shape | energy above the lowest (kJ/mol) |
| --- | --- | --- |
| 1 | C1-S2-C3-C4 -74°; S2-C3-C4-O5 102°; C3-C4-N6-C7 108°; N6-C7-C8-N9 37°; C7-C8-N9-H17 176°; hydrogen bond N9-H···O5 2.07 Å | 0.0 |
| 2 | C1-S2-C3-C4 91°; S2-C3-C4-O5 101°; C3-C4-N6-C7 108°; N6-C7-C8-N9 50°; C7-C8-N9-H17 -173°; hydrogen bond N9-H···O5 2.10 Å | 3.5 |
| 3 | C1-S2-C3-C4 -88°; S2-C3-C4-O5 -130°; C3-C4-N6-C7 -120°; N6-C7-C8-N9 49°; C7-C8-N9-H17 6° | 10.0 |